Bond lengths and angles, computed (isolated molecules, atoms numbered as in the SMILES, hydrogens last)

C=C/C=N\OC(=O)Cc1ccc(Cl)cc1:

bond      length (Å)
C1=C2     1.338
C2-C3     1.453
C3=N4     1.282
N4-O5     1.412
O5-C6     1.370
C6=O7     1.197
C6-C8     1.509
C8-C9     1.512
C9:C10    1.394
C10:C11   1.389
C11:C12   1.388
C12-Cl13  1.732
C12:C14   1.388
C14:C15   1.390
C15:C9    1.392

angle         value (degrees)
C1-C2-C3      120.4
C2-C3-N4      128.4
C3-N4-O5      110.2
N4-O5-C6      113.9
O5-C6-O7      117.0
O5-C6-C8      118.5
O7-C6-C8      124.5
C6-C8-C9      110.8
C8-C9-C10     120.0
C8-C9-C15     121.0
C10-C9-C15    119.0
C9-C10-C11    120.8
C10-C11-C12   119.1
C11-C12-Cl13  119.4

C[Si](C)(C)CBCC#N:

bond    length (Å)
C1-Si2  1.866
Si2-C3  1.867
Si2-C4  1.864
Si2-C5  1.907
C5-B6   1.523
B6-C7   1.586
C7-C8   1.456
C8#N9   1.157

angle      value (degrees)
C1-Si2-C3  109.9
C1-Si2-C4  109.9
C1-Si2-C5  110.7
C3-Si2-C4  110.3
C3-Si2-C5  108.7
C4-Si2-C5  107.2
Si2-C5-B6  108.5
C5-B6-C7   123.2
B6-C7-C8   115.0
C7-C8-N9   177.0

C[C@@H](c1cccc(C(=O)O)c1)c1cnnc2conc12:

bond     length (Å)
C1-C2    1.530
C2-C3    1.518
C3:C4    1.398
C4:C5    1.390
C5:C6    1.390
C6:C7    1.392
C7-C8    1.483
C8=O9    1.205
C8-O10   1.349
C7:C11   1.394
C2-C12   1.507
C12:C13  1.367
C13:N14  1.389
N14:N15  1.286
N15:C16  1.367
C16:C17  1.371
C17:O18  1.327
O18:N19  1.398
N19:C20  1.323
C11:C3   1.390
C20:C12  1.426
C20:C16  1.421

angle      value (degrees)
C1-C2-C3   112.5
C1-C2-C12  112.2
C3-C2-C12  110.9
C2-C3-C4   121.8
C2-C3-C11  119.4
C4-C3-C11  118.7
C3-C4-C5   120.5
C4-C5-C6   120.5
C5-C6-C7   119.2
C6-C7-C8   122.0
C6-C7-C11  120.2
C8-C7-C11  117.7
C7-C8-O9   124.8
C7-C8-O10  113.0

CP(C)(=O)c1ccc(C#N)cc1:

bond     length (Å)
C1-P2    1.800
P2-C3    1.800
P2=O4    1.475
P2-C5    1.810
C5:C6    1.395
C6:C7    1.389
C7:C8    1.395
C8-C9    1.435
C9#N10   1.158
C8:C11   1.397
C11:C12  1.386
C12:C5   1.397

angle      value (degrees)
C1-P2-C3   105.1
C1-P2-O4   114.5
C1-P2-C5   105.0
C3-P2-O4   114.5
C3-P2-C5   104.9
O4-P2-C5   111.9
P2-C5-C6   117.0
P2-C5-C12  123.3
C6-C5-C12  119.7
C5-C6-C7   120.3
C6-C7-C8   119.6
C7-C8-C9   119.9
C7-C8-C11  120.6
C9-C8-C11  119.5

C=C(C)/C=C/C=C/C=C\c1ccncc1:

bond     length (Å)
C1=C2    1.343
C2-C3    1.500
C2-C4    1.455
C4=C5    1.349
C5-C6    1.441
C6=C7    1.351
C7-C8    1.444
C8=C9    1.349
C9-C10   1.468
C10:C11  1.396
C11:C12  1.389
C12:N13  1.335
N13:C14  1.336
C14:C15  1.387
C15:C10  1.397

angle        value (degrees)
C1-C2-C3     121.5
C1-C2-C4     119.7
C3-C2-C4     118.8
C2-C4-C5     125.2
C4-C5-C6     123.1
C5-C6-C7     123.7
C6-C7-C8     122.5
C7-C8-C9     127.1
C8-C9-C10    127.0
C9-C10-C11   123.5
C9-C10-C15   119.8
C11-C10-C15  116.7
C10-C11-C12  119.3
C11-C12-N13  124.1